## Calculated geometry (isolated molecules, Å, at the energy minimum)

29
C9H17NO2
H 0.878 0.113 1.857
H 2.586 2.241 -1.913
H 1.570 -0.639 -2.207
H 0.785 -1.850 0.044
C 0.875 0.068 -1.744
C -0.265 -1.588 -0.114
H -0.646 0.590 2.605
N -3.086 -1.604 1.752
H -0.674 -1.766 1.983
H 1.436 2.278 0.896
H -1.214 0.016 -1.216
H 3.516 0.759 -1.710
H 1.984 0.024 0.084
O -0.378 1.311 0.717
H -2.732 -0.044 0.469
H 0.484 2.589 -0.561
C -0.836 -1.023 1.198
H -0.784 -2.530 -0.295
H 0.628 0.801 -2.519
H -0.675 -1.311 -2.210
C -0.185 0.276 1.665
C 1.638 0.778 -0.628
H -4.897 -1.916 2.067
H 3.459 1.948 -0.408
C 2.873 1.472 -1.194
C -2.318 -0.832 1.093
C 0.810 1.807 0.128
C -0.399 -0.690 -1.356
O -4.434 -1.279 1.519

Structure: C[C@@H]1CCC[C@H](/C=N/O)COC1

31
C9H18N2O2
C 0.400 1.423 -2.030
H 0.132 1.824 1.348
C 0.597 -2.149 -0.587
C 0.659 -0.998 -1.581
H 0.023 2.808 -0.771
O 0.538 2.752 -1.594
O 2.127 1.012 0.857
C 0.572 0.379 -0.907
C -0.692 -2.072 0.220
H -2.181 1.216 1.926
C 1.916 0.690 -0.287
H -0.198 -1.579 2.907
H 1.161 -0.940 1.982
C -0.795 -0.766 1.013
H -2.540 2.355 0.811
H 1.462 -2.114 0.080
C 0.117 -0.779 2.237
H 0.651 -3.099 -1.120
H -0.575 1.247 -2.501
H -0.770 -2.917 0.906
H -0.176 -1.085 -2.284
H 1.166 1.255 -2.791
H -1.512 0.419 -0.592
C -0.629 0.440 0.061
N -1.829 2.046 1.461
H 1.574 -1.045 -2.176
H -1.538 -2.144 -0.471
N -0.653 1.758 0.712
H 2.753 0.616 -1.009
H 0.064 0.158 2.792
H -1.822 -0.714 1.387

Structure: C[C@@H]1CCC[C@@](C=O)(CO)[C@@H]1NN

31
C9H18N2O2
H 2.524 -1.737 0.407
C -0.503 0.795 2.348
C -0.810 0.376 0.890
H -1.847 2.203 0.418
H 2.647 -1.012 1.863
H -1.390 2.135 -2.045
O 0.517 1.756 2.458
H -2.231 0.690 -1.519
H -0.370 0.068 -3.016
C -0.164 0.357 -1.983
C 0.290 -0.545 0.333
N 1.618 0.067 0.559
C 1.098 -1.806 -1.727
C -1.284 1.234 -1.441
H 1.914 0.567 -0.268
H 0.850 -2.068 -2.755
H -0.262 -0.113 2.917
H 0.769 0.932 -2.011
H 1.191 -2.736 -1.163
O -2.246 -1.574 0.995
H -3.002 0.280 1.158
H -0.134 2.243 0.083
C -2.120 -0.373 1.005
C 0.022 -0.903 -1.139
N 2.675 -0.845 0.867
H -0.923 -1.453 -1.152
C -1.021 1.612 0.013
H 0.273 -1.462 0.926
H -1.397 1.234 2.795
H 1.244 1.391 1.928
H 2.072 -1.313 -1.744

Structure: C[C@@H]1CCC[C@](C=O)(CO)[C@@H]1NN

31
C9H18N2O2
C -0.062 0.537 0.097
C 0.667 0.212 -2.319
H 1.303 -3.023 0.982
C -1.235 -1.022 -1.474
H 0.146 1.359 2.710
O 1.826 0.973 -2.071
H -1.576 1.563 2.363
C 1.053 -1.599 -0.617
H 0.930 -0.565 -3.036
H 2.044 -1.165 -0.466
H -0.112 0.835 -2.769
C -0.617 -0.144 1.354
H -0.066 -1.765 2.655
H 1.287 -0.816 2.063
C 0.114 -0.478 -1.052
C 0.334 -1.269 1.768
C -0.788 0.826 2.519
C 0.572 -2.281 0.657
O -1.418 -2.150 -1.872
H -1.434 1.997 0.467
H -1.593 -0.585 1.115
H -0.672 3.269 -1.479
H -0.354 -2.821 0.449
H 1.499 1.797 -1.683
H -2.064 -0.294 -1.450
N -0.098 2.733 -0.842
H 1.130 -2.326 -1.426
H 0.196 3.354 -0.094
H -1.047 0.278 3.425
H 0.939 0.910 0.353
N -0.904 1.663 -0.326

Structure: C[C@@H]1CCC[C@](C=O)(CO)[C@H]1NN

40
C12H21BO5S
C 0.347 -0.558 1.745
H -1.593 -2.408 2.699
H 1.214 0.095 1.826
H 0.309 -1.383 -0.950
H 2.659 1.751 -2.888
C -2.522 -0.567 2.091
H -2.106 -1.409 4.041
C -2.604 0.445 -0.222
H 0.304 1.101 -1.036
H -3.497 -1.039 1.954
H -3.607 0.048 -0.375
O -0.550 0.172 0.898
H 2.660 1.765 -1.111
H -2.691 0.435 2.494
H 1.678 -2.213 1.668
H -1.714 -1.428 0.305
C 2.317 -0.779 -0.600
H 3.544 -0.417 -2.306
H 0.445 2.513 -4.332
C 0.698 1.393 -2.012
H -0.333 0.218 3.614
C 2.233 1.296 -1.994
O 1.665 -0.806 -2.969
H 0.043 -2.642 1.204
C -0.263 -0.757 3.128
B 0.189 2.836 -2.452
C 0.808 -1.871 1.107
H -2.689 1.456 0.177
H -0.229 3.393 -0.640
C 1.165 -1.720 -0.364
O 3.094 -0.451 0.271
C 2.519 -0.203 -2.002
C -1.836 -0.428 0.743
H -2.101 0.487 -1.187
H 1.452 -2.682 -0.800
O -0.224 3.744 -1.531
O 0.190 3.233 -3.747
C -1.655 -1.375 3.050
H 0.407 -1.374 3.730
S 0.278 0.130 -3.225

Structure: C[C@@H]1CCC[C@@H](CCC(=O)[C@@H]2C[C@@H](B(O)O)SO2)O1

40
C12H21BO5S
C -1.413 -1.229 -1.186
C 0.156 -2.262 0.502
C 0.392 -3.375 1.509
C 1.677 -3.120 2.288
H -0.547 -1.069 -1.824
H 3.315 0.055 1.483
C 1.634 -1.726 2.906
O -2.775 0.107 0.238
C -1.168 -2.390 -0.221
H 2.577 -1.487 3.401
H -0.459 -3.403 2.194
C 1.327 -0.659 1.860
H -1.978 -2.427 0.510
H 0.848 -1.698 3.664
H 1.810 -3.871 3.067
B -0.972 4.472 -2.618
H 0.433 -4.334 0.988
C -1.653 2.461 -1.149
H 1.069 0.271 2.369
H -0.430 4.108 -0.483
O -1.767 5.545 -2.364
H 0.966 -2.269 -0.241
O -0.585 4.203 -3.891
H 2.535 -3.209 1.617
H 2.182 0.329 0.150
H 0.012 3.446 -3.914
H 2.857 -1.279 0.431
C -0.583 3.540 -1.399
H -2.108 2.139 -2.088
H -2.433 2.826 -0.487
S 0.920 2.548 -1.714
C 2.489 -0.378 0.919
C -1.773 0.034 -0.437
H -0.557 1.525 0.465
H -1.173 -3.331 -0.773
H -2.273 -1.461 -1.817
C -0.906 1.278 -0.542
O 0.207 1.059 -1.405
O 0.131 -0.996 1.151
H -1.983 6.028 -3.165

Structure: C[C@@H]1CCC[C@@H](CCC(=O)[C@@H]2C[C@H](B(O)O)SO2)O1